Calculated geometry (gas phase, Å, at the energy minimum)

11
C4H4ClNO
C 0.322 -0.295 0.878
C -0.151 0.836 0.036
C -0.603 0.696 -1.213
Cl -0.898 -0.551 2.196
H -0.113 1.813 0.498
O 1.552 0.049 1.406
H 1.882 -0.689 1.925
N -0.720 -1.598 -2.408
H -0.942 1.550 -1.781
H 0.339 -1.237 0.335
C -0.669 -0.573 -1.870
SMILES: N#C/C=C\[C@@H](O)Cl